**Geometry, calculated (gas phase, Å, at the energy minimum)**

15
C4H6O5
C -1.2972 -0.4661 0.3543
O -1.9969 -1.9146 -1.3710
H -0.3851 1.4614 0.0362
O -1.0192 0.0032 -1.9937
H 3.8785 0.7857 0.3729
H -2.0441 -2.0010 -2.3315
C -1.3949 -0.7355 -1.1242
H -2.2791 -0.1254 0.6875
O 3.1631 0.1523 0.2560
H -1.0852 -1.3959 0.8782
C 2.0396 0.8148 0.5521
C -0.2656 0.5849 0.6678
H -0.3098 0.8862 1.7120
O 1.9823 1.9644 0.8971
O 1.0134 -0.0144 0.4063
SMILES: O=C(O)CCOC(=O)O

29
C13H14O2
O 3.2350 -1.9710 -3.9419
H 3.5693 -1.6001 -0.8257
C 0.7818 0.0379 1.5306
H 2.6677 -0.4170 0.7962
H 1.9105 -0.0848 -2.9147
H 5.0631 -3.2111 -3.4275
H -1.0795 -0.8878 -0.2586
H -5.4166 0.6845 0.7100
H -0.5953 1.6440 3.1543
C -4.8333 1.4466 1.2231
C 1.3798 0.0379 -0.8937
C -0.6443 0.3720 1.4261
H -4.9497 2.3808 0.6721
H -5.2586 1.5940 2.2144
C -1.2162 1.2338 2.3682
C 3.8286 -1.9160 -2.8985
C -3.3857 1.0549 1.3072
H 4.3371 -0.2902 -1.6847
H 0.4538 0.5350 -1.1508
C 2.1995 -0.3114 -1.8975
C -2.8252 0.1689 0.3890
H -2.9752 2.2500 3.0411
O 4.9115 -2.6782 -2.6371
C 1.6541 -0.1527 0.5209
C 3.5130 -1.0093 -1.7381
C -2.5592 1.5754 2.3037
H -3.4530 -0.2731 -0.3741
C -1.4789 -0.1710 0.4450
H 1.1661 -0.0423 2.5413
SMILES: Cc1ccc(/C=C\C=C/CC(=O)O)cc1

18
C6H8O4
O -0.7851 1.4818 -1.3061
H 0.5616 -0.4832 0.9815
H 0.5045 3.2356 -1.7814
C -0.6745 -1.2729 -0.5568
O 1.0508 3.5926 -1.0738
H -1.2770 -1.0359 -1.4243
O 0.4980 1.9341 0.4837
H -0.1319 -2.6461 1.9036
C 0.3994 3.3243 0.1096
C -0.1705 1.1093 -0.3335
C -0.0480 -0.2983 0.1090
H 1.2654 -2.8188 0.8484
O -1.2357 -3.5174 -0.8434
H 0.9066 3.8552 0.9054
C -0.6106 -2.7100 -0.1858
C 0.2295 -3.1241 0.9933
H 0.1770 -4.2020 1.1022
H -0.6594 3.5758 0.0686
SMILES: CC(=O)/C=C/C(=O)OCO

18
C6H8O4
C 1.4861 -0.0194 -0.3192
C -0.4771 2.5521 0.7071
O -1.3839 -2.8095 1.0276
C -0.6488 -2.9715 -0.1265
O -0.1262 2.5557 -1.6585
H 0.1998 3.1797 1.2895
C 0.2067 2.1534 -0.5679
H 2.3779 1.8563 -0.5356
H -0.7102 1.6702 1.2989
C 1.4468 1.3080 -0.4519
H 2.4237 -0.5540 -0.2925
H -0.2603 -3.9819 -0.1440
O 0.5256 -2.1340 -0.1523
O -0.8713 -0.3752 -0.2425
H -1.3820 3.1063 0.4771
H -1.2263 -2.7470 -1.0223
C 0.2545 -0.8265 -0.2375
H -1.8351 -1.9628 0.9505
SMILES: CC(=O)/C=C\C(=O)OCO